Calculated enthalpies of isomers (gas phase, 298.15 K)

**C4H9NO2S (±0.8 kJ/mol)**

| isomer | relative enthalpy (kJ/mol) |
| --- | --- |
| CS(=O)(=O)/C=C/CN | 0 |
| CS(=O)(=O)/C=C\CN | 13 |

**C9H11NO2 (±2 kJ/mol)**

| isomer | relative enthalpy (kJ/mol) |
| --- | --- |
| C[C@H](COc1ccccc1)N=O | 0 |
| COc1ccc([C@H](C)N=O)cc1 | 2 |
| CO[C@H](Cc1ccccc1)N=O | 11 |
| COC[C@H](N=O)c1ccccc1 | 25 |
| C=CC[C@H](Cc1ccco1)N=O | 88 |

**C12H17NO (±1 kJ/mol)**

| isomer | relative enthalpy (kJ/mol) |
| --- | --- |
| Cc1ccc(C/C(O)=C/N(C)C)cc1 | 0 |
| Cc1ccc(C/C(O)=C\N(C)C)cc1 | 21 |

**C12H12F3NO2 (±3 kJ/mol)**

| isomer | relative enthalpy (kJ/mol) |
| --- | --- |
| COC[C@](O)(C#N)Cc1ccc(C(F)(F)F)cc1 | 0 |
| COC(C#N)(Cc1ccc(C(F)(F)F)cc1)OC | 32 |

**C9H13NO (±2 kJ/mol)**

| isomer | relative enthalpy (kJ/mol) |
| --- | --- |
| CC(C)(C)Oc1ccccn1 | 0 |
| CCOc1cccc(N)c1C | 9 |
| CCOc1cccc(CN)c1 | 41 |
| C=C[C@H](CC)O/C=C\CC#N | 171 |
| C#CCOC(=N)CC1CCC1 | 292 |

**C16H16 (±1.1 kJ/mol)**

| isomer | relative enthalpy (kJ/mol) |
| --- | --- |
| CC#C/C=C/C=C/C=C/Cc1ccccc1 | 0 |
| CC#C/C=C/C=C\C=C\Cc1ccccc1 | 5 |
| CC#C/C=C/C=C/C=C\Cc1ccccc1 | 5 |
| CC#C/C=C/C=C\C=C/Cc1ccccc1 | 12 |

**C5H3BrF3N3O (±1 kJ/mol)**

| isomer | relative enthalpy (kJ/mol) |
| --- | --- |
| O/N=C/C(F)(F)c1[nH]c(Br)nc1F | 0 |
| O/N=C\C(F)(F)c1[nH]c(Br)nc1F | 8 |

**C9H10FN (±0.9 kJ/mol)**

| isomer | relative enthalpy (kJ/mol) |
| --- | --- |
| Nc1cccc(/C=C/CF)c1 | 0 |
| Nc1cccc(/C=C\CF)c1 | 7 |